## Molecules in contact (computed, gas phase, best geometry found, against the relaxed molecules far apart, machine-learned potential, ±0.004 eV)

| pair | binding energy (eV) | closest contact |
| --- | --- | --- |
| CSSCCl with chloroform (ClC(Cl)Cl) | 0.124 | S···H 2.82 Å |

15
CSSCCl and ClC(Cl)Cl, binding energy 0.124 eV
C 2.3861 1.7010 -1.1068
S 1.3975 0.1888 -1.0062
S 0.6085 0.3058 0.8596
C -0.9025 1.2571 0.5368
Cl -1.8973 1.1818 2.0030
H 3.1224 1.7200 -0.3091
H 2.8915 1.6657 -2.0707
H 1.7555 2.5845 -1.0646
H -1.4525 0.8031 -0.2799
H -0.6770 2.2991 0.3373
Cl -2.6442 -1.8293 -0.4293
C -1.4049 -2.6739 0.4991
Cl -0.0825 -3.1756 -0.5456
Cl -2.0939 -4.0494 1.3501
H -1.0067 -1.9786 1.2263